Electron affinities of radicals (calculated, isolated molecules, 298.15 K, ±1.9 kJ/mol)

radical,anion,electron affinity (kJ/mol)
CO[CH]C(=O)C=CO,CO[CH-]C(=O)C=CO,181.0
COCC(=O)C=C[O],COCC(=O)C=C[O-],286.8
Cc1cccc([N]O)c1,Cc1cccc([N-]O)c1,146.5
Cc1cccc(N[O])c1,Cc1cccc(N[O-])c1,100.8
C[CH]C(=O)NCC#N,C[CH-]C(=O)NCC#N,175.0
CCC(=O)[N]CC#N,CCC(=O)[N-]CC#N,326.6
CCC(=O)N[CH]C#N,CCC(=O)N[CH-]C#N,162.4
N#CC1=NC(F)=C[N]1,N#Cc1nc(F)c[n-]1,348.1
[O]C=C(O)CC(F)F,[O-]C=C(O)CC(F)F,169.8
[O]C(=CO)CC(F)F,[O-]C(=CO)CC(F)F,185.3
CSCCCCCC[NH],CSCCCCCC[NH-],85.0